# Calculated conformers (gas phase, atoms numbered as in the SMILES, hydrogens last, ±0.4 kJ/mol)

## C#Cc1ccc(CO)s1

| conformer | shape | ΔE (kJ/mol) |
| --- | --- | --- |
| 1 | C5-C6-C7-O8 -123°; C6-C7-O8-H15 54° | 0.00 |
| 2 | C5-C6-C7-O8 2°; C6-C7-O8-H15 -178° | 7.44 |

15
C#Cc1ccc(CO)s1 conformer 1, 0.00 kJ/mol
C 3.68 -1.44 -1.00
C 2.55 -1.12 -0.70
C 1.24 -0.74 -0.34
C 0.08 -1.46 -0.50
C -1.06 -0.76 -0.04
C -0.76 0.48 0.47
C -1.71 1.48 1.05
O -1.66 2.74 0.40
S 0.93 0.80 0.37
H 4.67 -1.72 -1.26
H 0.06 -2.45 -0.93
H -2.07 -1.14 -0.07
H -2.71 1.05 1.02
H -1.46 1.69 2.09
H -1.80 2.59 -0.54

15
C#Cc1ccc(CO)s1 conformer 2, 7.44 kJ/mol
C -1.73 1.04 3.69
C -1.28 0.79 2.59
C -0.75 0.50 1.32
C -1.11 1.03 0.10
C -0.36 0.49 -0.98
C 0.56 -0.43 -0.57
C 1.52 -1.20 -1.43
O 1.34 -0.77 -2.76
S 0.52 -0.67 1.13
H -2.13 1.26 4.65
H -1.88 1.77 0.00
H -0.48 0.77 -2.01
H 1.32 -2.27 -1.33
H 2.54 -1.02 -1.09
H 1.93 -1.28 -3.32

## COC[C@H]1COCO1

| conformer | shape | ΔE (kJ/mol) |
| --- | --- | --- |
| 1 | C1-O2-C3-C4 -177°; O2-C3-C4-C5 70° | 0.00 |
| 2 | C1-O2-C3-C4 -173°; O2-C3-C4-C5 -52° | 3.41 |
| 3 | C1-O2-C3-C4 178°; O2-C3-C4-C5 64° | 5.41 |
| 4 | C1-O2-C3-C4 85°; O2-C3-C4-C5 70° | 5.79 |
| 5 | C1-O2-C3-C4 175°; O2-C3-C4-C5 171° | 7.36 |

18
COC[C@H]1COCO1 conformer 1, 0.00 kJ/mol
C 1.79 -1.90 -1.39
O 1.21 -0.63 -1.18
C 0.76 -0.48 0.14
C 0.10 0.87 0.25
C -1.24 0.94 -0.49
O -2.17 0.57 0.52
C -1.68 1.20 1.66
O -0.27 1.08 1.62
H 2.66 -2.04 -0.75
H 1.07 -2.70 -1.19
H 2.10 -1.94 -2.43
H 0.04 -1.26 0.41
H 1.60 -0.54 0.85
H 0.79 1.65 -0.07
H -1.30 0.24 -1.31
H -1.44 1.96 -0.84
H -1.95 2.26 1.67
H -2.06 0.69 2.54

18
COC[C@H]1COCO1 conformer 2, 3.41 kJ/mol
C -1.33 -1.20 -1.92
O -0.78 -0.41 -0.89
C 0.59 -0.65 -0.73
C 1.09 0.08 0.50
C 0.73 1.58 0.53
O 0.20 1.79 1.83
C -0.39 0.56 2.14
O 0.50 -0.44 1.68
H -1.23 -2.26 -1.69
H -2.38 -0.95 -2.00
H -0.84 -0.99 -2.87
H 1.15 -0.31 -1.61
H 0.78 -1.72 -0.60
H 2.17 -0.07 0.58
H 1.60 2.23 0.41
H -0.01 1.81 -0.23
H -0.49 0.47 3.22
H -1.36 0.45 1.64

18
COC[C@H]1COCO1 conformer 3, 5.41 kJ/mol
C 1.60 1.55 2.02
O 0.64 1.32 1.02
C 0.34 -0.05 0.90
C -0.72 -0.18 -0.16
C -0.29 0.23 -1.55
O -1.15 -0.53 -2.38
C -1.45 -1.72 -1.68
O -1.01 -1.56 -0.34
H 1.79 2.62 2.05
H 1.23 1.22 3.00
H 2.54 1.02 1.81
H -0.02 -0.46 1.85
H 1.23 -0.63 0.61
H -1.62 0.36 0.14
H -0.44 1.29 -1.76
H 0.76 -0.03 -1.72
H -2.52 -1.88 -1.72
H -0.92 -2.57 -2.10

18
COC[C@H]1COCO1 conformer 4, 5.79 kJ/mol
C 2.43 -0.01 -1.37
O 1.13 -0.55 -1.50
C 0.56 -0.92 -0.26
C -0.12 0.26 0.41
C -1.39 0.70 -0.31
O -2.40 -0.05 0.36
C -1.99 -0.01 1.70
O -0.58 -0.17 1.70
H 2.43 0.92 -0.79
H 3.10 -0.73 -0.89
H 2.79 0.20 -2.37
H -0.19 -1.68 -0.46
H 1.31 -1.34 0.41
H 0.58 1.09 0.54
H -1.39 0.43 -1.36
H -1.58 1.77 -0.19
H -2.25 0.95 2.15
H -2.44 -0.84 2.24